**Calculated tautomeric equilibria (gas phase, 298.15 K, ±0.018 eV)**

{"tautomer_a": "CSC1OC1C=C(O)O", "tautomer_b": "CSC1OC1CC(=O)O", "delta_h_a_to_b_ev": -0.812, "delta_g_a_to_b_ev": -0.833}
{"tautomer_a": "OC(=NC(Cl)Br)c1ccccc1", "tautomer_b": "O=C(NC(Cl)Br)c1ccccc1", "delta_h_a_to_b_ev": -0.432, "delta_g_a_to_b_ev": -0.443}
{"tautomer_a": "CC=C(O)NC=[N+]([O-])O", "tautomer_b": "CCC(=O)NC[N+](=O)[O-]", "delta_h_a_to_b_ev": -1.490, "delta_g_a_to_b_ev": -1.445}
{"tautomer_a": "CC=C(O)NC[N+](=O)[O-]", "tautomer_b": "CCC(=O)NC[N+](=O)[O-]", "delta_h_a_to_b_ev": -1.044, "delta_g_a_to_b_ev": -1.081}
{"tautomer_a": "CCC(O)=NC=[N+]([O-])O", "tautomer_b": "CCC(=O)NC[N+](=O)[O-]", "delta_h_a_to_b_ev": -0.783, "delta_g_a_to_b_ev": -0.828}
{"tautomer_a": "CCC(=O)NC=[N+]([O-])O", "tautomer_b": "CCC(=O)NC[N+](=O)[O-]", "delta_h_a_to_b_ev": -0.436, "delta_g_a_to_b_ev": -0.432}
{"tautomer_a": "CSC1=c2ccc(=C(O)O)cc2N=C1", "tautomer_b": "CSc1c[nH]c2cc(C(=O)O)ccc12", "delta_h_a_to_b_ev": -1.835, "delta_g_a_to_b_ev": -1.827}
{"tautomer_a": "CSC1=C2C=CC(C(=O)O)C=C2N=C1", "tautomer_b": "CSc1c[nH]c2cc(C(=O)O)ccc12", "delta_h_a_to_b_ev": -1.580, "delta_g_a_to_b_ev": -1.567}
{"tautomer_a": "NC(O)=CC(=O)OCF", "tautomer_b": "NC(=O)CC(=O)OCF", "delta_h_a_to_b_ev": -0.250, "delta_g_a_to_b_ev": -0.283}
{"tautomer_a": "NC(=O)C=C(O)OCF", "tautomer_b": "NC(=O)CC(=O)OCF", "delta_h_a_to_b_ev": -0.387, "delta_g_a_to_b_ev": -0.412}
{"tautomer_a": "N=C(O)C=C(O)OCF", "tautomer_b": "NC(=O)CC(=O)OCF", "delta_h_a_to_b_ev": -0.981, "delta_g_a_to_b_ev": -1.025}
{"tautomer_a": "N=C(O)CC(=O)OCF", "tautomer_b": "NC(=O)CC(=O)OCF", "delta_h_a_to_b_ev": -0.551, "delta_g_a_to_b_ev": -0.555}
{"tautomer_a": "COC1CC=C(O)CC1", "tautomer_b": "COC1CCC(=O)CC1", "delta_h_a_to_b_ev": -0.428, "delta_g_a_to_b_ev": -0.428}